# Tautomeric equilibria, calculated (isolated molecules, 298.15 K, ±0.4 kcal/mol)

{"tautomer_a": "C=C1NC(C(C)C)=CO1", "tautomer_b": "Cc1nc(C(C)C)co1", "delta_h_a_to_b_kcal_per_mol": -25.9, "delta_g_a_to_b_kcal_per_mol": -26.3}
{"tautomer_a": "C=C1NC(C=O)=CO1", "tautomer_b": "Cc1nc(C=O)co1", "delta_h_a_to_b_kcal_per_mol": -22.9, "delta_g_a_to_b_kcal_per_mol": -23.2}
{"tautomer_a": "C=C1NC(CO)=CO1", "tautomer_b": "Cc1nc(CO)co1", "delta_h_a_to_b_kcal_per_mol": -26.1, "delta_g_a_to_b_kcal_per_mol": -26.6}